Geometry and vibrations, computed (gas phase, Å, at the energy minimum):

C=C(C)C[C@H](O)CCO, C7H14O2:

23
C7H14O2
C -0.6169 -0.0673 -0.7571
H 0.6904 -1.1138 0.5929
H 1.8376 1.0734 -1.1776
O 0.5642 0.8762 1.1358
H 3.1415 -0.8539 0.7888
C -3.1441 0.1076 -0.8135
H -0.6574 0.9236 -1.2188
H 1.9555 -0.6693 -1.4425
C 1.8925 0.1056 -0.6747
H -1.1575 -1.2516 1.6959
C 3.1510 0.0583 0.1794
C -2.0225 -0.9114 1.1429
H 2.4677 1.3560 1.4221
H -3.1753 -0.3730 -1.7931
C -1.9259 -0.3276 -0.0552
H 4.0299 0.0133 -0.4618
H -0.5122 -0.7839 -1.5779
C 0.6209 -0.1273 0.1185
H -3.1206 1.1842 -0.9892
O 3.3152 1.2029 0.9921
H -2.9891 -1.0852 1.5945
H -4.0582 -0.1387 -0.2784
H -0.2864 0.8020 1.5770

Vibrational wavenumbers, cm⁻¹: 48, 74, 105, 136, 189, 204, 277, 288, 357, 400, 412, 433, 472, 498, 526, 565, 705, 833, 865, 886, 918, 928, 974, 988, 1021, 1050, 1076, 1110, 1115, 1139, 1208, 1239, 1262, 1267, 1316, 1333, 1380, 1396, 1406, 1417, 1448, 1456, 1464, 1468, 1474, 1489, 1502, 1521, 1700, 2984, 2994, 3018, 3031, 3036, 3059, 3090, 3092, 3093, 3132, 3146, 3231, 3786, 3810
Zero-point energy: 5.569 eV
Entropy at 298.15 K (vibrations below 60 cm^-1 counted as 60): 420.5 J/(mol K)
Rotational constants (GHz): 4.044, 0.716, 0.672

C=C(C)C[C@H](O)COC, C7H14O2:

23
C7H14O2
C -0.7448 -2.3830 1.0245
C -1.4222 -1.2950 0.2436
H 0.8125 -0.1598 -0.9207
H 0.3301 -2.2094 1.0960
H 1.9796 2.3456 -2.1257
H -2.1020 -2.5426 -1.3167
H 3.5202 2.1907 -1.2511
H 0.0311 1.4304 -1.0915
H -2.5433 -0.7524 -1.4579
O -0.0814 1.9380 1.5363
H -0.9015 -3.3555 0.5631
C -1.3686 0.0918 0.8225
H -1.7794 0.0877 1.8349
H -1.1282 -2.4160 2.0458
H 2.7792 0.7626 -2.0061
H -1.9793 0.7720 0.2272
C 2.5789 1.6992 -1.4784
C 0.6752 0.8183 -0.4472
O 1.9209 1.4575 -0.2557
C 0.0351 0.6701 0.9139
C -2.0539 -1.5433 -0.9060
H 0.7695 2.3726 1.4255
H 0.6723 0.0202 1.5238

Vibrational wavenumbers, cm⁻¹: 36, 68, 90, 108, 152, 195, 198, 237, 319, 382, 399, 405, 435, 489, 503, 572, 724, 846, 878, 916, 928, 993, 1001, 1019, 1062, 1085, 1111, 1136, 1170, 1187, 1211, 1238, 1278, 1286, 1310, 1346, 1373, 1411, 1421, 1451, 1460, 1481, 1486, 1496, 1501, 1503, 1507, 1521, 1704, 2984, 3001, 3008, 3031, 3038, 3041, 3059, 3090, 3093, 3128, 3142, 3142, 3230, 3807
Zero-point energy: 5.543 eV
Entropy at 298.15 K (vibrations below 60 cm^-1 counted as 60): 432.7 J/(mol K)
Rotational constants (GHz): 2.372, 0.872, 0.755